Geometry (calculated, gas phase, Å, at the energy minimum)

C=C(NN)[C@H]1C[C@H]1C(C)(C)CB(O)O, C9H19BN2O2:

33
C=C(NN)[C@H]1C[C@H]1C(C)(C)CB(O)O C9H19BN2O2
C 1.3467 -0.4247 2.6210
C 0.9954 0.5345 1.7488
N 0.1323 1.5779 2.0505
N -0.6843 1.5067 3.1928
C 1.5624 0.6706 0.3792
C 2.3031 -0.4276 -0.3235
C 0.9855 0.0412 -0.8770
C -0.2515 -0.8473 -0.9907
C -0.1821 -2.1146 -0.1404
C -0.3504 -1.2790 -2.4575
C -1.5195 -0.0538 -0.5895
B -1.6582 1.3685 -1.2536
O -2.1282 1.5913 -2.5192
O -1.2852 2.4713 -0.5376
H 0.9359 -0.4730 3.6176
H 2.0868 -1.1573 2.3446
H -0.3596 1.9736 1.2639
H -1.0130 0.5514 3.3151
H -0.1132 1.7234 4.0001
H 1.9435 1.6695 0.2050
H 2.3093 -1.3926 0.1600
H 3.2134 -0.1773 -0.8471
H 1.0740 0.7055 -1.7311
H -0.0628 -1.8853 0.9161
H 0.6443 -2.7535 -0.4537
H -1.1064 -2.6809 -0.2666
H -1.2319 -1.9040 -2.6141
H -0.4070 -0.4202 -3.1284
H 0.5284 -1.8589 -2.7415
H -1.5222 0.0633 0.4964
H -2.3913 -0.6695 -0.8371
H -2.3839 0.7864 -2.9693
H -1.4104 3.2843 -1.0330

Rotational constants (GHz): 0.833, 0.579, 0.430

C=C(NN)[C@H]1CCC[C@@H](OCCCCO)S1, C11H22N2O2S:

38
C=C(NN)[C@H]1CCC[C@@H](OCCCCO)S1 C11H22N2O2S
C 1.6558 4.2183 1.2108
C 0.9228 3.5338 0.3181
N 0.7301 3.9258 -0.9948
N 0.9822 5.2517 -1.3811
C 0.2268 2.2528 0.6971
C -1.2779 2.4473 0.8888
C -1.9697 1.1806 1.3786
C -1.8234 0.0017 0.4232
C -0.3777 -0.3799 0.2036
O -0.3330 -1.4952 -0.6377
C 0.9175 -2.1701 -0.6317
C 0.8294 -3.3411 -1.5867
C -0.3266 -4.2949 -1.2969
C -0.3227 -4.8657 0.1099
O 0.8460 -5.6205 0.4047
S 0.5671 0.9880 -0.5747
H 1.8007 3.8185 2.2014
H 2.1337 5.1546 0.9675
H -0.0810 3.5477 -1.4529
H 0.7134 5.8777 -0.6262
H 1.9793 5.3572 -1.5160
H 0.6628 1.9084 1.6370
H -1.4234 3.2498 1.6154
H -1.7266 2.7708 -0.0534
H -3.0287 1.3851 1.5368
H -1.5570 0.9059 2.3545
H -2.2658 0.2323 -0.5475
H -2.3398 -0.8724 0.8263
H 0.1051 -0.6082 1.1638
H 1.1357 -2.5010 0.3923
H 1.7167 -1.4892 -0.9342
H 1.7812 -3.8775 -1.5528
H 0.7296 -2.9553 -2.6016
H -1.2707 -3.7688 -1.4464
H -0.2920 -5.1198 -2.0098
H -0.4599 -4.0684 0.8466
H -1.1522 -5.5599 0.2263
H 1.5920 -5.0201 0.4417

Rotational constants (GHz): 1.073, 0.179, 0.168